## Computed tautomeric equilibria (gas phase, 298.15 K, ±1.4 kJ/mol)

tautomer A: tautomer B, ΔH (A to B) (kJ/mol), ΔG (A to B) (kJ/mol)
C#CCC(=O)OC: C#CC=C(O)OC, 70.5, 73.6
C#CCC=O: C#CC=CO, 5.0, 8.1
C#CCCC#CC(C)=O: C#CCCC#CC(=C)O, 43.0, 45.0
C#CCCC(=O)O: C#CCC=C(O)O, 102.9, 104.6
C#CCNC(C)=O: C#CCNC(=C)O, 102.5, 108.1
C#CCNC(C)=O: C#CCN=C(C)O, 53.2, 56.5
C=CCC#CCNC(C)=O: C=CCC#CCNC(=C)O, 103.1, 107.8
C=CCC#CCNC(C)=O: C=CCC#CCN=C(C)O, 53.4, 56.7